Electron affinities of radicals, computed (gas phase, 298.15 K, ±2 kJ/mol):

radical	anion	electron affinity (kJ/mol)
COC(=O)C(=O)B([O])O	COC(=O)C(=O)B([O-])O	359.2